## Geometry, calculated (gas phase, Å, at the energy minimum)

27
C7H4BFN6O5S3
O -3.364 -1.767 -5.486
F 0.919 5.626 0.091
O -2.222 -1.833 -2.202
H -2.856 -1.617 -6.286
N -0.894 -1.833 0.405
S 0.118 5.544 2.620
O 3.483 -0.796 1.858
C -2.934 -1.860 -3.341
B -0.863 -1.607 -2.137
S 1.458 -1.346 -0.461
N 1.708 -0.482 3.581
S 2.387 -1.476 2.445
O -0.060 -1.384 -3.187
N -0.104 -1.801 1.508
N 0.322 4.101 3.394
C -0.226 -1.621 -0.707
C 1.154 1.920 2.918
C 0.791 4.908 1.179
H 1.073 -0.968 4.201
N -2.395 -1.686 -4.480
C 0.865 3.260 2.536
N 1.151 3.675 1.255
H -0.560 -1.403 -4.019
C 1.141 -1.565 1.197
O 2.500 -2.737 3.080
H -3.993 -2.041 -3.206
C 1.400 0.788 3.245

Structure: O=S(=O)(NC#Cc1nsc(F)n1)c1nnc(B(O)O/C=N/O)s1